## Geometry, computed (isolated molecules, Å, at the energy minimum)

### C#CCC/C(=N\CF)OC, C7H10FNO

Rotational constants (GHz): 1.720, 0.853, 0.609

20
C#CCC/C(=N\CF)OC C7H10FNO
H -1.8664 0.1724 -0.9686
H 2.5354 0.7535 0.8242
H 0.3386 -0.7979 -1.6062
F 0.9938 2.0105 1.0774
C -0.9942 1.8590 -3.5525
H -0.9834 2.2741 -4.5293
C 0.2804 -0.0039 -0.8634
H 0.3130 -2.7577 2.0874
C -1.0148 1.3940 -2.4408
C -0.6555 -2.3945 1.7533
N 0.8600 -0.2746 1.5629
C 0.2667 -0.6369 0.4972
H 1.1489 0.6404 -0.9724
H -1.3334 -3.2192 1.5643
C -0.9964 0.8156 -1.1002
H 2.0559 1.1095 2.5065
C 1.6941 0.8842 1.5083
H -1.0554 1.6114 -0.3586
O -0.5290 -1.7163 0.5024
H -1.0583 -1.7238 2.5081

### O=C(O[C@H]1CCCCN1B(O)O)[C@H]1C[C@@H]2NCCCCC[C@@H]21, C15H27BN2O4

Rotational constants (GHz): 0.513, 0.153, 0.130

49
O=C(O[C@H]1CCCCN1B(O)O)[C@H]1C[C@@H]2NCCCCC[C@@H]21 C15H27BN2O4
H 1.0911 1.3212 -1.0530
H -0.7210 -5.6795 -0.1995
H 2.2168 -0.5090 0.9770
C -0.9731 5.2675 0.6182
H 0.6687 3.0952 2.7618
C -0.3038 2.4968 0.9528
C -1.0973 -3.9575 -1.4179
H -1.0003 -2.4275 1.3239
C -0.9225 -4.6165 -0.0565
H -1.6974 6.0716 0.7577
B -0.0952 2.7412 -1.6107
H 1.7005 -2.6955 -3.0863
N -0.6726 3.0234 -0.3396
H 1.3438 3.7990 1.2809
C 1.0345 -2.1092 2.0398
C 0.4176 3.5326 1.7947
C 0.0285 -2.6585 1.0165
C 1.5152 -2.0651 -1.0604
H 0.0570 5.5397 2.5068
H -1.9190 4.4666 -1.1613
O -0.3552 0.3578 2.5829
H -1.3381 4.4807 2.5836
H 2.1761 -2.8153 -0.6194
H -0.0701 -4.2488 -3.2871
H 0.3702 -4.5800 1.5160
H -0.2786 -1.0196 -0.4952
O 0.5345 1.3494 0.7629
H -1.8935 -4.4930 -1.9372
H -1.8637 -4.5283 0.5055
C 0.1812 -3.9530 -2.2672
H -1.2047 2.1670 1.4768
H -0.1379 5.6714 0.0415
O 0.8591 1.7882 -1.8586
H 2.1373 -1.2064 -1.3297
H 0.8711 -4.7074 -1.8829
O -0.5399 3.4815 -2.6822
N 0.2029 -4.0488 0.6720
C -1.6083 4.1332 -0.1769
H 1.9462 -2.7049 2.0421
C 1.2012 -0.8478 1.1791
H -0.1012 3.1912 -3.4826
H 0.6777 -1.9578 3.0550
C -0.4777 4.7581 1.9677
C 0.8991 -2.6072 -2.3492
H -1.4627 -2.9356 -1.2887
C 0.3777 0.3177 1.6311
H -2.4970 3.7715 0.3545
H 0.2051 -1.8585 -2.7442
C 0.5179 -1.5919 -0.0145

### O=C(O[C@H]1CCCCN1B(O)O)[C@@H]1C[C@@H]2NCCCCC[C@H]12, C15H27BN2O4

Rotational constants (GHz): 0.437, 0.182, 0.160

49
O=C(O[C@H]1CCCCN1B(O)O)[C@@H]1C[C@@H]2NCCCCC[C@H]12 C15H27BN2O4
H -0.2394 0.3463 -1.8026
C 1.4357 -1.8425 0.5489
H 4.8892 1.0995 -2.5817
H 0.7697 0.8285 -0.4696
H 3.1661 -2.0561 -0.7530
H -2.9462 -0.2044 4.3267
C 1.5068 1.3786 -2.4282
H 0.6358 -3.0314 -1.1151
C -0.9492 -1.7591 -0.5933
H -2.9416 -0.3036 -0.5756
C 4.3991 0.2366 -0.6999
O -2.5989 1.9197 -1.0296
H -2.5447 2.7833 -1.4399
C 0.8032 0.4074 -1.4802
H 1.6970 -2.7137 1.1450
H 1.0434 -1.0625 1.2001
C 2.5050 -1.2668 -0.3879
O -2.2828 3.2732 0.8560
H -1.2572 0.4592 2.7005
H 2.9004 2.3026 -1.0696
N 3.3245 -0.2252 0.1642
C -2.2920 0.7806 2.5394
C -2.6286 -0.4399 0.4537
H -2.3898 1.7808 2.9606
C 3.9881 0.7307 -2.0872
O -1.2581 -0.9463 0.4299
H 5.1141 -0.5829 -0.8051
O -1.7588 -2.1636 -1.3936
H -3.8710 -2.2275 3.1402
H 3.6362 -0.1098 -2.6896
B -2.4806 2.0179 0.3326
C -3.5153 -1.4473 1.1616
H 1.5361 0.9286 -3.4251
H -3.4169 -2.4058 0.6548
C 2.9183 1.8311 -2.0581
H 3.1997 2.6208 -2.7565
N -2.5831 0.8302 1.1110
H -4.5476 -1.1118 1.0384
C -3.2300 -0.1650 3.2743
C 0.5188 -2.0460 -0.6698
H -2.1904 3.3001 1.8064
H -4.2485 0.2270 3.2185
H 2.7477 0.5508 0.4627
H 1.6149 -1.3136 -2.4746
C -3.1782 -1.5492 2.6424
H 4.9158 1.0413 -0.1736
H -2.1755 -1.9666 2.7618
C 1.3811 -1.0019 -1.4562
H 0.8776 2.2677 -2.5140

### C=C[C@H](OC/C=C\OC(F)(F)F)C1CCC1, C11H15F3O2

Rotational constants (GHz): 0.949, 0.181, 0.168

31
C=C[C@H](OC/C=C\OC(F)(F)F)C1CCC1 C11H15F3O2
H 2.5366 -0.1053 1.2558
C 0.7400 0.7617 0.4995
H 1.9063 -0.2749 -1.7266
F -4.7778 -1.2780 -2.6580
C -2.0143 -1.5952 0.8838
H -1.7207 0.4516 1.4047
C -4.3672 -2.0875 -1.7026
C -1.3840 -0.2661 0.6485
H -1.6626 0.1286 -0.3330
H 4.2223 0.6448 -1.9869
H 0.3856 1.2205 -0.4353
H 4.6924 -0.1052 -0.4520
C 3.1834 1.4486 -0.1397
C -2.9964 -2.1139 0.1617
C 0.0971 2.9775 1.4608
C 2.5812 -0.4765 -0.8938
H 3.7721 1.9684 0.6122
H 0.8448 1.3816 2.6058
O -3.5369 -1.3969 -0.9005
H 0.0064 3.6632 2.2909
H -1.6444 -2.1826 1.7116
F -3.7713 -3.1417 -2.2609
H 2.6712 -1.5512 -0.7623
C 0.5576 1.7383 1.6220
O 0.0186 -0.4427 0.7310
C 3.8740 0.3634 -0.9962
H -0.1975 3.3382 0.4835
C 2.1877 0.3687 0.3360
H 2.6790 2.1859 -0.7659
F -5.4352 -2.5486 -1.0471
H -3.4483 -3.0747 0.3530